Calculated bond dissociation enthalpies (gas phase, 298.15 K, ±2 kJ/mol):

**CC(=O)CN(C)C(=O)CCl**

| bond | radicals formed | bond dissociation enthalpy (kJ/mol) |
| --- | --- | --- |
| C-H | [CH2]C(=O)CN(C)C(=O)CCl + [H] | 405 |
| C-H | CC(=O)CN(C)C(=O)[CH]Cl + [H] | 396 |
| C-H | [CH2]N(CC(C)=O)C(=O)CCl + [H] | 392 |
| C-N | C[N]CC(C)=O + O=[C]CCl | 383 |
| C-N | CC(=O)C[N]C(=O)CCl + [CH3] | 380 |
| C-H | CC(=O)[CH]N(C)C(=O)CCl + [H] | 359 |
| C-C | [CH3] + CN(C[C]=O)C(=O)CCl | 359 |
| C-N | [CH2]C(C)=O + C[N]C(=O)CCl | 354 |
| C-C | CC(=O)CN(C)[C]=O + [CH2]Cl | 346 |
| C-Cl | [CH2]C(=O)N(C)CC(C)=O + [Cl] | 328 |
| C-C | C[C]=O + [CH2]N(C)C(=O)CCl | 320 |

**CSCOC(=O)c1cccc(C(C)(C)C)c1**

| bond | radicals formed | bond dissociation enthalpy (kJ/mol) |
| --- | --- | --- |
| C-H | CSCOC(=O)c1[c]ccc(C(C)(C)C)c1 + [H] | 476 |
| C-H | CSCOC(=O)c1c[c]cc(C(C)(C)C)c1 + [H] | 471 |
| C-H | CSCOC(=O)c1[c]c(C(C)(C)C)ccc1 + [H] | 470 |
| C-H | CSCOC(=O)c1cc[c]c(C(C)(C)C)c1 + [H] | 466 |
| C-C | CSCO[C]=O + CC(C)(C)c1c[c]ccc1 | 451 |
| C-H | [CH2]C(C)(C)c1cccc(C(=O)OCSC)c1 + [H] | 427 |
| C-C | CSCOC(=O)c1c[c]ccc1 + C[C](C)C | 414 |
| C-O | CSC[O] + CC(C)(C)c1cccc([C]=O)c1 | 408 |
| C-H | [CH2]SCOC(=O)c1cccc(C(C)(C)C)c1 + [H] | 396 |
| C-H | CS[CH]OC(=O)c1cccc(C(C)(C)C)c1 + [H] | 394 |
| C-O | [CH2]SC + CC(C)(C)c1cccc(C([O])=O)c1 | 338 |
| C-C | CSCOC(=O)c1cccc([C](C)C)c1 + [CH3] | 319 |
| C-S | [CH3] + CC(C)(C)c1cccc(C(=O)OC[S])c1 | 308 |
| C-S | C[S] + [CH2]OC(=O)c1cccc(C(C)(C)C)c1 | 301 |

**Brc1cc(-c2ccccc2)ccn1**

| bond | radicals formed | bond dissociation enthalpy (kJ/mol) |
| --- | --- | --- |
| C-C | Brc1c[c]ccn1 + [c]1ccccc1 | 495 |
| C-H | Brc1[c]c(-c2ccccc2)ccn1 + [H] | 477 |
| C-H | Brc1cc(-c2ccccc2)[c]cn1 + [H] | 477 |
| C-H | Brc1cc(-c2cc[c]cc2)ccn1 + [H] | 473 |
| C-H | Brc1cc(-c2c[c]ccc2)ccn1 + [H] | 472 |
| C-H | Brc1cc(-c2[c]cccc2)ccn1 + [H] | 471 |
| C-H | Brc1cc(-c2ccccc2)c[c]n1 + [H] | 454 |
| C-Br | [Br] + [c]1cc(-c2ccccc2)ccn1 | 326 |

**OC([SiH3])C(O)CC1CCC1**

| bond | radicals formed | bond dissociation enthalpy (kJ/mol) |
| --- | --- | --- |
| O-H | [O]C(CC1CCC1)C(O)[SiH3] + [H] | 444 |
| C-H | OC([SiH3])C(O)CC1[CH]CC1 + [H] | 422 |
| C-H | OC([SiH3])C(O)CC1C[CH]C1 + [H] | 420 |
| C-H | OC([SiH3])C(O)C[C]1CCC1 + [H] | 411 |
| C-H | OC([SiH3])C(O)[CH]C1CCC1 + [H] | 410 |
| O-H | [O]C([SiH3])C(O)CC1CCC1 + [H] | 403 |
| C-O | OC([SiH3])[CH]CC1CCC1 + [OH] | 397 |
| C-H | O[C](CC1CCC1)C(O)[SiH3] + [H] | 390 |
| Si-H | OC([SiH2])C(O)CC1CCC1 + [H] | 386 |
| C-C | [CH2]C(O)C(O)[SiH3] + [CH]1CCC1 | 378 |
| C-H | O[C]([SiH3])C(O)CC1CCC1 + [H] | 373 |
| C-O | [OH] + OC([CH][SiH3])CC1CCC1 | 371 |
| C-C | O[CH]C(O)[SiH3] + [CH2]C1CCC1 | 355 |
| C-C | O[CH][SiH3] + O[CH]CC1CCC1 | 330 |
| C-Si | O[CH]C(O)CC1CCC1 + [SiH3] | 325 |